**Reaction enthalpies from bond strengths, calculated (gas phase, 298.15 K, bond dissociation enthalpies in kcal/mol, ±0.5 kcal/mol)**

CS(=O)(=O)CCCl + chlorine (ClCl) -> CS(=O)(=O)CC(Cl)Cl + hydrogen chloride (Cl)
Broken: C-H in CS(=O)(=O)CCCl 96.1, Cl-Cl in chlorine (ClCl) 57.8
Formed: C-Cl in CS(=O)(=O)CC(Cl)Cl 76.2, H-Cl in hydrogen chloride (Cl) 103.0
ΔH = 153.9 - 179.2 = -25.3 kcal/mol

CC(=O)OC(Cl)CO + hydrogen sulfide (S) -> OCC(S)Cl + acetic acid (CC(=O)O)
Broken: C-O in CC(=O)OC(Cl)CO 88.1, S-H in hydrogen sulfide (S) 90.9
Formed: C-S in OCC(S)Cl 72.8, O-H in acetic acid (CC(=O)O) 109.3
ΔH = 179.0 - 182.1 = -3.1 kcal/mol